Proton affinities of NC(=O)CC(C(=O)NCC(=O)O)C1CC1 (calculated, isolated molecules, 298.15 K, from a machine-learned potential, ±0.6 kcal/mol)

| ion formed | atom | proton affinity (kcal/mol) |
| --- | --- | --- |
| NC(=O)CC(C(=[OH+])NCC(=O)O)C1CC1 | O | 230.0 |
| NC(=[OH+])CC(C(=O)NCC(=O)O)C1CC1 | O | 219.3 |